Geometry, calculated (gas phase, Å, at the energy minimum):

20
C6H10O2S2
H 0.4661 -1.8981 -1.4916
H 0.9040 -4.4656 -1.1518
C -0.1329 -4.3867 -0.8359
S 0.4342 2.6156 1.1373
H -1.4146 3.7065 0.1613
C -1.2822 3.0118 0.9857
C 0.7235 0.6116 -0.7451
H 0.0511 -0.3119 1.1154
H -1.5672 3.4784 1.9266
O 1.1604 3.8472 1.2317
S -0.3193 -3.1229 0.4341
H 0.9998 0.3534 -1.7629
H -1.8430 2.0948 0.8264
H -0.7760 -4.1763 -1.6865
C 0.8245 1.9136 -0.4200
H 1.1636 2.6490 -1.1352
C 0.2039 -1.7281 -0.4525
H -0.4388 -5.3265 -0.3838
C 0.2894 -0.4923 0.0769
O 0.5536 1.6266 2.1698

Structure: CS/C=C/C=C\S(C)(=O)=O

20
C6H10O2S2
H -0.8050 -1.0203 -0.4898
H 2.9568 -0.1543 -0.5951
H 1.1315 1.4012 -0.5690
C 1.9383 -0.5027 -0.5013
H 2.4440 -2.0803 1.9306
C -0.5093 0.0132 -0.3853
H -3.0928 3.1060 -1.3065
H -3.5532 2.8274 0.3961
C 1.5882 -2.4830 1.3969
H 1.5147 -3.5582 1.5459
H 0.6665 -1.9905 1.6959
O 0.6430 -2.7271 -0.9975
C -2.8221 3.2798 -0.2692
C -1.4650 0.9429 -0.1884
H -2.7848 4.3495 -0.0814
S -1.1748 2.6382 0.0796
C 0.8949 0.3446 -0.4880
O 3.1087 -2.7800 -0.6877
S 1.8248 -2.2484 -0.3391
H -2.5045 0.6418 -0.1468

Structure: CS/C=C\C=C/S(C)(=O)=O

19
C6H10OS2
H 0.1685 -0.2462 1.1886
H -4.1513 -1.3011 0.9090
C 3.8009 1.7723 -1.7468
C -3.5952 -0.9298 1.7682
S -2.0190 -1.7920 1.8744
H 4.3420 0.9206 -1.3438
O -1.2229 -1.0989 2.9133
S 2.2116 1.2612 -2.4233
H -0.1145 -0.3873 -1.9225
C -1.4067 -1.2637 0.3002
C 1.4557 0.6535 -0.9796
H -3.3929 0.1351 1.6777
H 1.9173 0.9409 -0.0412
H -4.1365 -1.1438 2.6864
C -0.2883 -0.5295 0.2451
H -1.9390 -1.6256 -0.5712
C 0.3395 -0.0956 -0.9821
H 4.3665 2.1980 -2.5712
H 3.6643 2.5318 -0.9812

Structure: CS/C=C/C=C/[S@](C)=O

19
C6H10OS2
C -0.6366 -0.8880 -0.1831
H 2.9827 -2.9992 1.7926
C -0.2266 -1.9915 0.4637
H 0.4223 0.6524 0.9438
H -2.3423 3.9266 -1.0231
C -1.3460 3.9966 -1.4506
S 0.8675 -1.9662 1.8558
C -0.6532 1.4986 -0.6583
H -1.3130 1.3228 -1.5015
C 2.2087 -2.8458 1.0444
H 1.8294 -3.8040 0.6947
C -0.2330 0.4715 0.1009
O 0.3042 -2.9049 2.8547
H -0.5965 -2.9799 0.2168
H -1.3358 -1.0183 -1.0029
H -1.3368 3.5940 -2.4604
H 2.5866 -2.2456 0.2189
S -0.1387 3.1415 -0.4231
H -1.0428 5.0394 -1.4833

Structure: CS/C=C/C=C\[S@](C)=O

19
C6H10OS2
H 0.1864 4.6153 -0.2464
H -2.1010 -1.7017 0.2202
C -1.0599 -1.4844 0.0161
H 1.5135 -0.7281 -0.1577
H 0.1215 3.1582 -1.2829
H -1.1882 0.4145 0.8695
H -0.8382 -4.9774 -1.0423
O 1.3286 3.3012 2.0532
H -1.2242 -4.3616 0.5742
C 0.6396 3.6507 -0.4620
H -2.2654 -3.9546 -0.8180
C -0.5356 -0.3017 0.3884
S -0.1997 -2.7183 -0.8650
S 0.4761 2.6564 1.0272
H 2.4502 1.4658 0.2931
C 1.3906 1.2693 0.4116
C -1.2454 -4.1360 -0.4880
H 1.6983 3.7735 -0.6818
C 0.8528 0.0591 0.1907

Structure: CS/C=C\C=C/[S@](C)=O

18
C6H10S2
H 5.0964 -1.5123 -1.2121
H -5.0522 1.6072 1.3131
C -1.5899 0.6473 0.6078
S -3.0056 1.5528 0.1442
C -4.1328 1.0451 1.4548
C -0.6458 0.2577 -0.2657
H 4.3681 0.1016 -1.0903
H -1.4670 0.4641 1.6702
C 0.5830 -0.3841 0.1436
H 3.8601 -1.0212 -2.3789
H -4.3477 -0.0183 1.3933
S 2.9522 -1.6612 -0.2414
C 4.1823 -0.9388 -1.3431
H 0.7172 -0.5842 1.2012
H -0.7935 0.4363 -1.3252
H 1.4444 -0.5368 -1.7806
H -3.7164 1.2895 2.4295
C 1.5473 -0.7448 -0.7204

Structure: CS/C=C/C=C/SC